Distorted molecules, calculated positions (nm) and forces (kJ/mol/nm, ±9). Atoms in the order of the SMILES, hydrogens last

O[C@H]1CC[C@@H](c2ccco2)CC1:

Energy above the relaxed shape: 31.3 kJ/mol

atom,x (nm),y (nm),z (nm),Fx (kJ/mol/nm),Fy (kJ/mol/nm),Fz (kJ/mol/nm)
O1,-0.0243,-0.1516,0.2598,1678,331,805
C2,-0.0739,-0.2060,0.1434,-950,-115,-675
C3,-0.1798,-0.1143,0.0850,-139,-211,-1307
C4,-0.1211,0.0202,0.0384,-1479,-901,-1026
C5,-0.0081,-0.0018,-0.0601,913,-1514,-235
C6,0.0498,0.1250,-0.1050,231,900,-117
C7,0.1692,0.1884,-0.0878,-922,55,-524
C8,0.1553,0.3158,-0.1540,2941,146,865
C9,0.0348,0.3216,-0.2037,-3202,273,-1402
O10,-0.0354,0.2060,-0.1751,264,373,-117
C11,0.1013,-0.0925,0.0061,-1021,1169,258
C12,0.0412,-0.2251,0.0489,1126,104,303
H13,-0.0928,-0.1400,0.3230,-799,96,597
H14,-0.1198,-0.3023,0.1619,-140,-440,154
H15,-0.2220,-0.1691,-0.0017,78,364,180
H16,-0.2639,-0.0998,0.1523,61,40,302
H17,-0.0854,0.0718,0.1233,484,742,848
H18,-0.2010,0.0799,-0.0096,384,-173,317
H19,-0.0410,-0.0583,-0.1515,-166,469,700
H20,0.2543,0.1490,-0.0391,550,-177,340
H21,0.2342,0.3901,-0.1651,-389,-207,91
H22,-0.0221,0.3958,-0.2635,658,-698,634
H23,0.1401,-0.0372,0.0932,-32,-312,-196
H24,0.1812,-0.1063,-0.0634,576,-162,-422
H25,0.1206,-0.2838,0.0979,-378,71,-23
H26,0.0114,-0.2809,-0.0383,-326,-227,-349

CP(C)CC(=O)C[C@@H](O)c1ccc(Cl)cc1:

Energy above the relaxed shape: 70.7 kJ/mol

atom,x (nm),y (nm),z (nm),Fx (kJ/mol/nm),Fy (kJ/mol/nm),Fz (kJ/mol/nm)
C1,0.1182,0.4157,-0.0872,272,-471,-471
P2,-0.0339,0.3695,0.0040,-902,1506,-1294
C3,-0.1039,0.2490,-0.1179,1031,1079,-547
C4,0.0283,0.2700,0.1389,2023,-1097,787
C5,0.1039,0.1435,0.0924,-1654,653,932
O6,0.2186,0.1481,0.0563,793,1,-336
C7,0.0224,0.0161,0.0938,253,20,-2600
C8,0.0863,-0.0926,0.0044,1134,-453,791
O9,0.2189,-0.1303,0.0512,-126,1828,-113
C10,0.0032,-0.2177,0.0036,-2766,2162,-3170
C11,0.0284,-0.3311,0.0695,3494,205,2235
C12,-0.0533,-0.4392,0.0656,-1685,-1281,-86
C13,-0.1714,-0.4350,-0.0087,1006,1043,-237
Cl14,-0.2728,-0.5694,-0.0154,-700,-921,46
C15,-0.2031,-0.3216,-0.0861,545,-164,540
C16,-0.1166,-0.2137,-0.0808,1075,125,811
H17,0.1784,0.4806,-0.0251,36,386,80
H18,0.0933,0.4671,-0.1833,133,-427,829
H19,0.1818,0.3272,-0.1056,-293,290,-208
H20,-0.1897,0.2045,-0.0771,-1078,-787,461
H21,-0.0283,0.1769,-0.1455,37,-426,-160
H22,-0.1344,0.3029,-0.2098,224,-121,588
H23,-0.0537,0.2444,0.2047,-166,-98,106
H24,0.1030,0.3307,0.1967,-735,-290,-517
H25,-0.0808,0.0355,0.0591,451,24,182
H26,0.0164,-0.0247,0.1886,-117,-527,2172
H27,0.0988,-0.0519,-0.0955,-241,-64,-329
H28,0.2697,-0.0439,0.0489,-748,-1377,86
H29,0.1255,-0.3294,0.1301,-1504,-380,-794
H30,-0.0316,-0.5266,0.1247,58,-172,-36
H31,-0.2920,-0.3207,-0.1470,-42,2,-43
H32,-0.1392,-0.1253,-0.1416,195,-268,293

CC(C)OC(=O)CCN:

Energy above the relaxed shape: 96.5 kJ/mol

atom,x (nm),y (nm),z (nm),Fx (kJ/mol/nm),Fy (kJ/mol/nm),Fz (kJ/mol/nm)
C1,-0.1296,-0.1938,0.1299,-84,-10,65
C2,-0.1635,-0.0846,0.0308,0,297,-287
C3,-0.3008,-0.0256,0.0529,-600,2509,-2390
O4,-0.0704,0.0253,0.0463,31,-36,16
C5,0.0485,0.0119,-0.0141,-3,23,19
O6,0.0807,-0.0850,-0.0788,-5,-22,-9
C7,0.1353,0.1325,0.0097,-9,9,-11
C8,0.2670,0.1246,-0.0651,-23,-15,-20
N9,0.2430,0.1277,-0.2092,23,28,14
H10,-0.2003,-0.2761,0.1199,2,-4,6
H11,-0.1354,-0.1552,0.2316,3,-6,7
H12,-0.0295,-0.2324,0.1119,-5,25,-19
H13,-0.1532,-0.1220,-0.0709,-5,-14,19
H14,-0.3764,-0.1032,0.0413,-65,182,-193
H15,-0.3268,0.0773,-0.0403,785,-3191,2906
H16,-0.3086,0.0155,0.1534,-48,249,-140
H17,0.0795,0.2210,-0.0211,3,-12,8
H18,0.1516,0.1404,0.1174,-2,2,3
H19,0.3267,0.2117,-0.0387,10,5,5
H20,0.3215,0.0356,-0.0321,5,2,0
H21,0.2041,0.0389,-0.2378,-4,-17,-2
H22,0.3303,0.1392,-0.2587,-10,-6,2

C=C/C=C(/C(=O)C(=O)O)c1ccc([N+](=O)[O-])cc1:

Energy above the relaxed shape: 57.5 kJ/mol

atom,x (nm),y (nm),z (nm),Fx (kJ/mol/nm),Fy (kJ/mol/nm),Fz (kJ/mol/nm)
C1,-0.2742,-0.2012,0.1977,75,-231,-632
C2,-0.1841,-0.1360,0.1237,492,790,33
C3,-0.0960,-0.0347,0.1856,-1260,-1507,-1838
C4,-0.0067,0.0350,0.1163,1405,1134,72
C5,0.0737,0.1425,0.1782,-1322,-1157,1439
O6,0.1542,0.2075,0.1190,1343,1065,-1278
C7,0.0618,0.1769,0.3287,-756,-144,1171
O8,-0.0125,0.1261,0.4099,448,162,-718
O9,0.1444,0.2752,0.3627,45,-83,-207
C10,0.0286,0.0138,-0.0232,-398,-1324,-2001
C11,0.0072,0.1089,-0.1208,-522,3159,176
C12,0.0334,0.0940,-0.2567,-29,-1437,1359
C13,0.0762,-0.0304,-0.2953,604,-161,-1506
N14,0.1035,-0.0533,-0.4422,1418,-4006,3193
O15,0.1524,-0.1682,-0.4678,-976,2265,-254
O16,0.0813,0.0352,-0.5153,-451,1845,-2397
C17,0.1025,-0.1323,-0.2077,-574,-344,822
C18,0.0716,-0.1099,-0.0739,607,-642,1167
H19,-0.2828,-0.1814,0.3021,-81,-68,533
H20,-0.3372,-0.2753,0.1510,-183,17,161
H21,-0.1797,-0.1491,0.0152,109,-109,426
H22,-0.1113,-0.0131,0.2856,-214,309,1736
H23,0.1910,0.2976,0.2805,170,165,-27
H24,-0.0287,0.2106,-0.0892,325,-1080,-254
H25,0.0198,0.1678,-0.3290,-310,1144,-742
H26,0.1364,-0.2288,-0.2416,50,77,-47
H27,0.0875,-0.1899,-0.0007,-13,162,-385